Conformers of N#C[C@](N)(COc1ccccc1)CC(=O)O (computed, isolated molecules, atoms numbered as in the SMILES, hydrogens last, from a machine-learned potential, ±0.4 kJ/mol):

| conformer | shape | energy above the lowest (kJ/mol) |
| --- | --- | --- |
| 1 | C2-C3-N4-H17 55°; C2-C3-C5-O6 63°; C3-C5-O6-C7 -178°; C5-O6-C7-C8 -4°; C2-C3-C13-C14 -63°; hydrogen bond N4-H···O15 2.21 Å | 0.00 |
| 2 | C2-C3-N4-H17 -55°; C2-C3-C5-O6 -65°; C3-C5-O6-C7 -180°; C5-O6-C7-C8 -179°; C2-C3-C13-C14 -178°; hydrogen bond N4-H···O15 2.24 Å | 4.40 |
| 3 | C2-C3-N4-H17 53°; C2-C3-C5-O6 62°; C3-C5-O6-C7 175°; C5-O6-C7-C8 179°; C2-C3-C13-C14 -174° | 5.16 |
| 4 | C2-C3-N4-H17 -61°; C2-C3-C5-O6 62°; C3-C5-O6-C7 179°; C5-O6-C7-C8 -1°; C2-C3-C13-C14 -176°; hydrogen bond N4-H···O15 2.24 Å | 6.90 |
| 5 | C2-C3-N4-H17 -62°; C2-C3-C5-O6 64°; C3-C5-O6-C7 180°; C5-O6-C7-C8 -3°; C2-C3-C13-C14 -49° | 7.66 |